## Conformers, computed (gas phase, atoms numbered as in the SMILES, hydrogens last, ±0.4 kJ/mol)

### C[Si](C)(C)c1cccc(Oc2ccccc2)c1

conformer	shape	ΔE (kJ/mol)
1	C1-Si2-C5-C6 -114°; C8-C9-O10-C11 -143°; C9-O10-C11-C12 -144°	0.0
2	C1-Si2-C5-C6 -64°; C8-C9-O10-C11 -59°; C9-O10-C11-C12 -24°	1.3
3	C1-Si2-C5-C6 159°; C8-C9-O10-C11 -46°; C9-O10-C11-C12 -36°	1.5
4	C1-Si2-C5-C6 19°; C8-C9-O10-C11 26°; C9-O10-C11-C12 -124°	1.9
5	C1-Si2-C5-C6 -35°; C8-C9-O10-C11 -22°; C9-O10-C11-C12 -62°	2.1

### C[Si](C)(C)c1cccc(S)c1

conformer	shape	ΔE (kJ/mol)
1	C1-Si2-C5-C6 -4°; C8-C9-S10-H24 178°	0.0
2	C1-Si2-C5-C6 1°; C8-C9-S10-H24 -1°	0.1

### C[Si](C)(C)c1cccc([N+](=O)[O-])c1

conformer	shape	ΔE (kJ/mol)
1	C1-Si2-C5-C6 180°; C8-C9-N10-O11 -1°	0.0
2	C1-Si2-C5-C6 0°; C8-C9-N10-O11 0°	0.0

### Cc1ccc(-c2cccc(B(O)O)c2)cc1

conformer	shape	ΔE (kJ/mol)
1	C4-C5-C6-C7 143°; C9-C10-B11-O12 -177°; C10-B11-O12-H25 -179°; C10-B11-O13-H26 1°	0.0
2	C4-C5-C6-C7 141°; C9-C10-B11-O12 -179°; C10-B11-O12-H25 0°; C10-B11-O13-H26 -180°	0.0
3	C4-C5-C6-C7 143°; C9-C10-B11-O12 -179°; C10-B11-O12-H25 -180°; C10-B11-O13-H26 -179°	8.7

### Cc1ccc(-c2cccc(CCl)c2)cc1

conformer	shape	ΔE (kJ/mol)
1	C4-C5-C6-C7 -39°; C9-C10-C11-Cl12 -95°	0.0
2	C4-C5-C6-C7 39°; C9-C10-C11-Cl12 -81°	0.6

### Cc1ccc(-c2cccc(O)c2)cc1

conformer	shape	ΔE (kJ/mol)
1	C4-C5-C6-C7 -39°; C9-C10-O11-H23 -180°	0.0
2	C4-C5-C6-C7 -38°; C9-C10-O11-H23 0°	0.1
3	C4-C5-C6-C7 -90°; C9-C10-O11-H23 -180°	9.3